Calculated positions (Å), a molecule relaxed and distorted. Atoms in the order of the SMILES, hydrogens last

CN(/C=C\N)CBr

3166 meV higher:
C1: at (-0.674, 1.250, -0.654)
N2: at (-0.228, 0.112, -0.106)
C3: at (0.959, -0.320, 0.210)
C4: at (1.068, -0.182, 1.536)
N5: at (0.012, 0.160, 2.371)
C6: at (-0.554, -0.998, -1.494)
Br7: at (0.610, -0.652, -3.147)
H8: at (-0.019, 1.719, -1.392)
H9: at (-0.602, 1.792, 0.286)
H10: at (-1.701, 1.294, -1.014)
H11: at (1.822, -0.517, -0.413)
H12: at (2.037, -0.265, 2.006)
H13: at (-0.889, -0.058, 1.974)
H14: at (0.100, -0.176, 3.315)
H15: at (-1.551, -0.876, -1.896)
H16: at (-0.314, -2.027, -1.261)

Relaxed:
C1: at (-0.674, 1.250, -0.654)
N2: at (-0.304, -0.144, -0.427)
C3: at (0.959, -0.320, 0.210)
C4: at (1.068, -0.182, 1.536)
N5: at (0.012, 0.160, 2.371)
C6: at (-0.554, -0.998, -1.494)
Br7: at (0.610, -0.652, -3.147)
H8: at (-0.019, 1.719, -1.392)
H9: at (-0.602, 1.792, 0.286)
H10: at (-1.701, 1.294, -1.014)
H11: at (1.822, -0.517, -0.413)
H12: at (2.037, -0.265, 2.006)
H13: at (-0.889, -0.058, 1.974)
H14: at (0.100, -0.176, 3.315)
H15: at (-1.551, -0.876, -1.896)
H16: at (-0.314, -2.027, -1.261)